**Calculated isomers (isolated molecules, 298.15 K)**

C6H9ClO (±0.8 kJ/mol)

isomer: ΔH relative to the lowest isomer listed (kJ/mol)
C=C(Cl)/C=C/COC: 0.0
C=C(Cl)/C=C\COC: 17.2

C7H12S (±0.8 kJ/mol)

S[C@@H]1CC[C@H]1C1CC1: 0.0
S[C@@H]1CC[C@@H]1C1CC1: 5.8

C6H7NO (±0.8 kJ/mol)

C#CC/C=C/C(N)=O: 0.0
C#CC/C=C\C(N)=O: 9.5

C10H14FN5O3 (±3 kJ/mol)

NC(=O)c1nc2c([nH]1)C[C@@H](F)[C@@H](N)[C@H](C(=O)O)[C@@H]2N: 0.0
NC(=O)n1ncc(NC(=O)N[C@@H]2CCCOC2)c1F: 171.5
Nc1cn(C(=O)O[C@@H]2CCC[C@@H]2NC(=O)CF)nn1: 211.8
O=C(CCC[C@@H]1CCN1)O/N=C\n1c(O)nnc1F: 481.4
CC[C@@H]1CC[C@@H]([N+](=O)[O-])O[C@@]1(F)/N=N/c1ncc[nH]1: 542.9

C3H8O2SSi (±1.4 kJ/mol)

CS[SiH2]OCC=O: 0.0
CSCO[SiH2]C=O: 104.8
OCOC(=S)C[SiH3]: 151.6
SCO[SiH2][C@@H]1CO1: 168.7

C8H14O2 (±0.8 kJ/mol)

CC(C)(C)[C@@H]1O[C@H]1[C@@H]1CO1: 0.0
CC(C)(C)[C@@H]1O[C@H]1[C@H]1CO1: 7.2
CC(C)(C)[C@@H]1O[C@@H]1[C@H]1CO1: 15.1
CC(C)(C)[C@@H]1O[C@@H]1[C@@H]1CO1: 15.3

C10H16F3N3O2 (±1.2 kJ/mol)

CCOC[C@@H](N)[C@@](N)(c1ncoc1C)C(F)(F)F: 0.0
CCOC[C@@H](N)[C@](N)(c1ncoc1C)C(F)(F)F: 0.4

C10H13NO4 (±1 kJ/mol)

CO/C(COC(C)=O)=N/Cc1ccco1: 0.0
CO/C(COC(C)=O)=N\Cc1ccco1: 21.3